Computed positions (Å), relaxed molecules. Atoms in the order of the SMILES, hydrogens last

## CN(C)[C@@H]1CCC[C@H]1ON=O

Bonds of each atom but hydrogen, with their lengths:
C1: N2 1.45, H12 1.10, H13 1.09, H14 1.10
N2: C1 1.45, C3 1.46, C4 1.46
C3: N2 1.46, H15 1.08, H16 1.09, H17 1.10
C4: N2 1.46, C5 1.54, C8 1.55, H18 1.10
C5: C4 1.54, C6 1.52, H19 1.08, H20 1.10
C6: C5 1.52, C7 1.53, H21 1.09, H22 1.09
C7: C6 1.53, C8 1.53, H23 1.09, H24 1.08
C8: C4 1.55, C7 1.53, O9 1.44, H25 1.09
O9: C8 1.44, N10 1.42
N10: O9 1.42, O11 1.17
O11: N10 1.17

Angles: C1–N2–C3 109°, C1–N2–C4 111°, C3–N2–C4 110°, N2–C4–C5 114°, N2–C4–C8 112°, C5–C4–C8 105°, C4–C5–C6 103°, C5–C6–C7 102°, C6–C7–C8 104°, C4–C8–C7 106°, C4–C8–O9 109°, C7–C8–O9 111°, C8–O9–N10 110°, O9–N10–O11 111°

Positions:
C1 -0.91 -0.65 2.36
N2 -0.97 -0.67 0.91
C3 -1.02 -2.06 0.46
C4 0.18 0.01 0.33
C5 0.37 1.45 0.83
C6 1.10 2.13 -0.32
C7 0.34 1.61 -1.54
C8 0.06 0.14 -1.21
O9 1.04 -0.72 -1.82
N10 0.44 -1.46 -2.87
O11 1.23 -2.13 -3.41
H12 0.01 -1.11 2.75
H13 -1.77 -1.19 2.76
H14 -0.96 0.38 2.73
H15 -1.10 -2.11 -0.62
H16 -1.89 -2.54 0.90
H17 -0.12 -2.62 0.77
H18 1.10 -0.55 0.53
H19 0.90 1.50 1.77
H20 -0.62 1.91 0.96
H21 1.10 3.22 -0.25
H22 2.14 1.80 -0.35
H23 0.88 1.70 -2.48
H24 -0.60 2.14 -1.64
H25 -0.93 -0.18 -1.55

## CC(C)(C)[C@@H]1C(=O)NC(=O)[C@H]1CC(=O)O

Bonds of each atom but hydrogen, with their lengths:
C1: C2 1.53, H16 1.09, H17 1.09, H18 1.09
C2: C1 1.53, C3 1.52, C4 1.53, C5 1.55
C3: C2 1.52, H19 1.09, H20 1.09, H21 1.09
C4: C2 1.53, H22 1.09, H23 1.09, H24 1.08
C5: C2 1.55, C6 1.53, C11 1.54, H25 1.08
C6: C5 1.53, O7 1.20, N8 1.39
O7: C6 1.20
N8: C6 1.39, C9 1.38, H26 1.00
C9: N8 1.38, O10 1.21, C11 1.51
O10: C9 1.21
C11: C5 1.54, C9 1.51, C12 1.52, H27 1.09
C12: C11 1.52, C13 1.50, H28 1.10, H29 1.09
C13: C12 1.50, O14 1.20, O15 1.34
O14: C13 1.20
O15: C13 1.34, H30 0.96

Angles: C1–C2–C3 110°, C1–C2–C4 108°, C1–C2–C5 110°, C3–C2–C4 110°, C3–C2–C5 111°, C4–C2–C5 109°, C2–C5–C6 113°, C2–C5–C11 115°, C6–C5–C11 104°, C5–C6–O7 128°, C5–C6–N8 108°, O7–C6–N8 124°, C6–N8–C9 114°, N8–C9–O10 125°, N8–C9–C11 108°, O10–C9–C11 127°, C5–C11–C9 105°, C5–C11–C12 116°, C9–C11–C12 111°, C11–C12–C13 113°, C12–C13–O14 125°, C12–C13–O15 112°, O14–C13–O15 123°

Positions:
C1 2.54 0.20 -0.97
C2 1.53 -0.06 0.15
C3 1.93 0.73 1.39
C4 1.54 -1.56 0.47
C5 0.11 0.34 -0.33
C6 -0.05 1.85 -0.51
O7 0.63 2.60 -1.15
N8 -1.17 2.25 0.21
C9 -1.86 1.21 0.79
O10 -2.92 1.31 1.36
C11 -1.04 -0.05 0.62
C12 -1.91 -1.21 0.18
C13 -2.62 -0.95 -1.12
O14 -2.57 0.08 -1.74
O15 -3.34 -2.01 -1.52
H16 3.53 -0.11 -0.64
H17 2.57 1.25 -1.25
H18 2.29 -0.38 -1.86
H19 2.00 1.80 1.17
H20 1.23 0.59 2.22
H21 2.91 0.40 1.74
H22 1.23 -2.14 -0.40
H23 2.55 -1.87 0.73
H24 0.89 -1.81 1.30
H25 -0.05 -0.09 -1.31
H26 -1.52 3.19 0.17
H27 -0.65 -0.28 1.61
H28 -2.68 -1.40 0.94
H29 -1.33 -2.13 0.09
H30 -3.77 -1.76 -2.34